## Calculated electron affinities of radicals (gas phase, 298.15 K, machine-learned potential, ±2 kJ/mol)

radical                       anion                          electron affinity (kJ/mol)
CP(C)C1CCC(C[NH])C1           CP(C)C1CCC(C[NH-])C1           92
CS(=O)(=O)C1CCC(C[NH])C1      CS(=O)(=O)C1CCC(C[NH-])C1      132
CP(C)C1CC[C](C=O)C1           CP(C)C1CC[C-](C=O)C1           161
CS(=O)(=O)[C]1CCC(C2CC2)C1    CS(=O)(=O)[C-]1CCC(C2CC2)C1    166
CS(=O)(=O)[C]1CCC(CN)C1       CS(=O)(=O)[C-]1CCC(CN)C1       166
CS(=O)(=O)[C]1CCC(Cl)C1       CS(=O)(=O)[C-]1CCC(Cl)C1       192
CS(=O)(=O)[C]1CCC(Br)C1       CS(=O)(=O)[C-]1CCC(Br)C1       196
[CH2]S(=O)(=O)C1CCC(C2CC2)C1  [CH2-]S(=O)(=O)C1CCC(C2CC2)C1  217
[CH2]S(=O)(=O)C1CCC(CN)C1     [CH2-]S(=O)(=O)C1CCC(CN)C1     222
[CH2]S(=O)(=O)C1CCC(Cl)C1     [CH2-]S(=O)(=O)C1CCC(Cl)C1     239
[CH2]S(=O)(=O)C1CCC(Br)C1     [CH2-]S(=O)(=O)C1CCC(Br)C1     241